## Computed enthalpies of isomers (gas phase, 298.15 K)

### C11H9NOS (±3 kJ/mol)

isomer: ΔH relative to the lowest isomer listed (kJ/mol)
- C[S@@](=O)C=C=Cc1ccc(C#N)cc1: 300.3
- N#Cc1ccc(C(=S)C[C@@H]2CO2)cc1: 236.5
- O=C(Cc1ccsc1)c1cccnc1: 93.0
- CC(=O)c1ccc2ccc(S)nc2c1: 15.4
- NC(=O)c1cscc1-c1ccccc1: 0.0

### C14H21Br2FO3 (±1.3 kJ/mol)

- C=C[C@@H]1OCO[C@@H]2[C@@H](Br)CCC[C@@]2(F)[C@@H](Br)[C@@H]1OCC: 5.4
- C=C[C@@H]1OCO[C@@H]2[C@H](Br)CCC[C@]2(F)[C@H](Br)[C@@H]1OCC: 2.3
- C=C[C@@H]1OCO[C@H]2[C@H](Br)CCC[C@@]2(F)[C@@H](Br)[C@@H]1OCC: 0.4
- C=C[C@@H]1OCO[C@@H]2[C@H](Br)CCC[C@]2(F)[C@@H](Br)[C@@H]1OCC: 0.0